Reaction thermochemistry, computed (gas phase, 298.15 K, from a machine-learned potential, ±3 kJ/mol)

reaction	type	reaction enthalpy (kJ/mol)
CC(=O)Oc1cnc[nH]1 + ClCl -> CC(=O)Oc1cnc(Cl)[nH]1 + Cl	chlorination of the aromatic ring	-113
CC(=O)Oc1cnc[nH]1 + O -> CC(=O)O + Oc1cnc[nH]1	hydrolysis of the C(=O)-O bond	0
CC(=O)Oc1cnc[nH]1 + C -> CC + O=COc1cnc[nH]1	exchange of groups with methane	45
CC(=O)Oc1cnc[nH]1 + O[N+](=O)[O-] -> CC(=O)Oc1cnc([N+](=O)[O-])[nH]1 + O	nitration of the aromatic ring with nitric acid	-111
CC(=O)Oc1cnc[nH]1 + O[N+](=O)[O-] -> CC(=O)Oc1[nH]cnc1[N+](=O)[O-] + O	nitration of the aromatic ring with nitric acid	-111
CC(=O)Oc1cnc[nH]1 + ClCl -> CC(=O)Oc1[nH]cnc1Cl + Cl	chlorination of the aromatic ring	-113
CC(=O)Oc1cnc[nH]1 + ClCl -> O=C(CCl)Oc1cnc[nH]1 + Cl	chlorination of a saturated carbon	-92
CC(C)(C)c1cnc[nH]1 + ClCl -> CC(C)(CCl)c1cnc[nH]1 + Cl	chlorination of a saturated carbon	-123
CC(C)(C)c1cnc[nH]1 + C -> CC(C)C + Cc1cnc[nH]1	exchange of groups with methane	18
CC(C)(C)c1cnc[nH]1 + O[N+](=O)[O-] -> CC(C)(C)c1[nH]cnc1[N+](=O)[O-] + O	nitration of the aromatic ring with nitric acid	-114
CC(C)(C)c1cnc[nH]1 + ClCl -> CC(C)(C)c1cnc(Cl)[nH]1 + Cl	chlorination of the aromatic ring	-117
CC(C)(C)c1cnc[nH]1 + O[N+](=O)[O-] -> CC(C)(C)c1cnc([N+](=O)[O-])[nH]1 + O	nitration of the aromatic ring with nitric acid	-117
CC(C)(C)c1cnc[nH]1 + ClCl -> CC(C)(C)c1[nH]cnc1Cl + Cl	chlorination of the aromatic ring	-116
CC(C)(C)c1cnc[nH]1 + C -> CC + CC(C)c1cnc[nH]1	exchange of groups with methane	22